Computed bonds broken and formed (isolated molecules, 298.15 K, bond dissociation enthalpies in kcal/mol, ±0.6 kcal/mol):

O=C(Cc1cccs1)ON=Cc1ccncc1 + ClCl (chlorine) → O=C(Cc1sccc1Cl)ON=Cc1ccncc1 + Cl (hydrogen chloride)
Broken: C-H in O=C(Cc1cccs1)ON=Cc1ccncc1 116.0, Cl-Cl in ClCl (chlorine) 57.8
Formed: C-Cl in O=C(Cc1sccc1Cl)ON=Cc1ccncc1 99.1, H-Cl in Cl (hydrogen chloride) 103.0
ΔH = 173.8 - 202.1 = -28.3 kcal/mol

COC(=O)c1ccc(O)cc1 + CCl (chloromethane) → C (methane) + O=C(OCCl)c1ccc(O)cc1
Broken: H-C in COC(=O)c1ccc(O)cc1 99.1, C-Cl in CCl (chloromethane) 83.6
Formed: H-C in C (methane) 104.7, C-Cl in O=C(OCCl)c1ccc(O)cc1 80.9
ΔH = 182.7 - 185.6 = -2.9 kcal/mol

CC(=O)OC(F)COc1ccccc1 + Br (hydrogen bromide) → CC(=O)OC(Br)COc1ccccc1 + F (hydrogen fluoride)
Broken: C-F in CC(=O)OC(F)COc1ccccc1 116.3, Br-H in Br (hydrogen bromide) 87.2
Formed: C-Br in CC(=O)OC(Br)COc1ccccc1 69.0, F-H in F (hydrogen fluoride) 136.3
ΔH = 203.5 - 205.3 = -1.8 kcal/mol

NN=Cc1ccc(N)cc1 + [H][H] (hydrogen) → Nc1ccccc1 (aniline) + C=NN
Broken: C-C in NN=Cc1ccc(N)cc1 110.4, H-H in [H][H] (hydrogen) 104.1
Formed: C-H in Nc1ccccc1 (aniline) 113.6, C-H in C=NN 101.4
ΔH = 214.5 - 215.0 = -0.5 kcal/mol